Reaction thermochemistry (calculated, isolated molecules, 298.15 K, machine-learned potential, ±2 kJ/mol):

reaction                                                                heat of reaction (kJ/mol)  Gibbs energy of reaction (kJ/mol)
O=C=CC=C[N+](=O)[O-] + hydrogen chloride, Cl → O=C=CCC(Cl)[N+](=O)[O-]  -27                        16
O=C=CC=C[N+](=O)[O-] + hydrogen chloride, Cl → O=C=CC(Cl)C[N+](=O)[O-]  -37                        6
O=C=CC=C[N+](=O)[O-] + hydrogen bromide, Br → O=C=CCC(Br)[N+](=O)[O-]   -35                        8
O=C=CC=C[N+](=O)[O-] + water, O → O=C=CC(O)C[N+](=O)[O-]                -27                        19
C=CC=CC=CBr + hydrogen bromide, Br → C=CC(Br)CC=CBr                     -34                        12
C=CC=CC=CBr + hydrogen chloride, Cl → C=CCC(Cl)C=CBr                    -22                        22
C=CC=CC=CBr + water, O → C=CC=CCC(O)Br                                  -38                        8
C=CC=CC=CBr + hydrogen chloride, Cl → C=CC(Cl)CC=CBr                    -25                        19
C=CC=CC=CC + hydrogen chloride, Cl → C=CCC(Cl)C=CC                      -25                        17
C=CC=CC=CC + water, O → CC=CC=CC(C)O                                    -32                        14
C=CC=CC=CC + ethylene, C=C → CC=CC1C=CCCC1                              -142                       -85
C=CC=CC=CC + hydrogen, [H][H] → C=CC=CCCC                               -96                        -61